A distorted molecule, calculated positions (Å) and forces (kJ/mol/Å, ±0.9). Atoms in the order of the SMILES, hydrogens last

CC(=O)NC1=C[C@H]1[SiH3]:

Energy above the relaxed shape: 266.5 kJ/mol

atom x y z Fx Fy Fz
C1 -1.439 1.808 -1.187 -7.8 707.6 -308.1
C2 -2.130 0.716 -0.775 -172.3 -854.8 100.8
O3 -3.283 0.291 -0.904 154.8 207.3 29.8
N4 -1.194 -0.340 -0.300 -293.7 -319.2 98.4
C5 0.149 -0.308 -0.256 189.2 46.0 -17.0
C6 1.280 0.362 -0.359 139.9 85.4 -136.9
C7 1.380 -1.188 0.092 -159.0 345.6 202.3
Si8 1.678 -1.375 1.932 336.4 299.5 -47.4
H9 -2.246 2.517 -1.730 155.8 -88.8 183.8
H10 -0.793 1.735 -2.067 25.9 -105.8 37.6
H11 -0.832 2.299 -0.401 -58.0 -11.0 -37.8
H12 -1.688 -1.390 -0.024 164.9 419.1 -110.8
H13 1.960 1.282 -0.824 -210.3 -268.1 149.8
H14 1.748 -1.915 -0.544 37.1 -125.6 -155.7
H15 1.269 -0.208 2.809 -33.6 -52.1 -62.6
H16 1.339 -2.577 2.414 -129.2 -286.7 123.4
H17 3.255 -1.379 2.239 -140.2 1.6 -49.6